# Calculated electron affinities of radicals (gas phase, 298.15 K, ±0.5 kcal/mol)

{"radical": "C=C[C](C1CCC1)S(C)=O", "anion": "C=C[C-](C1CCC1)S(C)=O", "electron_affinity_kcal_per_mol": 35.9}
{"radical": "[CH2]S(=O)C(C=C)C1CCC1", "anion": "C=CC(C1CCC1)S([CH2-])=O", "electron_affinity_kcal_per_mol": 42.2}
{"radical": "C=C[C](C=C)S(C)=O", "anion": "C=C[C-](C=C)S(C)=O", "electron_affinity_kcal_per_mol": 40.4}
{"radical": "[CH2]S(=O)C(C=C)C=C", "anion": "C=CC(C=C)S([CH2-])=O", "electron_affinity_kcal_per_mol": 44.1}
{"radical": "C=C[C](CC#N)S(C)=O", "anion": "C=C[C-](CC#N)S(C)=O", "electron_affinity_kcal_per_mol": 50.0}
{"radical": "C=CC([CH]C#N)S(C)=O", "anion": "C=CC([CH-]C#N)S(C)=O", "electron_affinity_kcal_per_mol": 53.2}
{"radical": "[CH2]S(=O)C(C=C)CC#N", "anion": "C=CC(CC#N)S([CH2-])=O", "electron_affinity_kcal_per_mol": 53.5}
{"radical": "C=C[C](CC(C)=O)S(C)=O", "anion": "C=C[C-](CC(C)=O)S(C)=O", "electron_affinity_kcal_per_mol": 43.4}
{"radical": "C=CC([CH]C(C)=O)S(C)=O", "anion": "C=CC([CH-]C(C)=O)S(C)=O", "electron_affinity_kcal_per_mol": 58.8}
{"radical": "[CH2]C(=O)CC(C=C)S(C)=O", "anion": "C=CC(CC([CH2-])=O)S(C)=O", "electron_affinity_kcal_per_mol": 51.5}
{"radical": "[CH2]S(=O)C(C=C)CC(C)=O", "anion": "C=CC(CC(C)=O)S([CH2-])=O", "electron_affinity_kcal_per_mol": 47.8}
{"radical": "C=C[C](CC)S(C)=O", "anion": "C=C[C-](CC)S(C)=O", "electron_affinity_kcal_per_mol": 37.7}
{"radical": "[CH2]S(=O)C(C=C)CC", "anion": "C=CC(CC)S([CH2-])=O", "electron_affinity_kcal_per_mol": 41.7}
{"radical": "C=C[C](CCO)S(C)=O", "anion": "C=C[C-](CCO)S(C)=O", "electron_affinity_kcal_per_mol": 45.9}
{"radical": "C=CC(CC[O])S(C)=O", "anion": "C=CC(CC[O-])S(C)=O", "electron_affinity_kcal_per_mol": 56.4}
{"radical": "[CH2]S(=O)C(C=C)CCO", "anion": "C=CC(CCO)S([CH2-])=O", "electron_affinity_kcal_per_mol": 48.8}
{"radical": "[CH2]S(=O)C(C=C)CCl", "anion": "C=CC(CCl)S([CH2-])=O", "electron_affinity_kcal_per_mol": 48.8}
{"radical": "C=C[C](CN)S(C)=O", "anion": "C=C[C-](CN)S(C)=O", "electron_affinity_kcal_per_mol": 41.7}
{"radical": "C=CC(C[NH])S(C)=O", "anion": "C=CC(C[NH-])S(C)=O", "electron_affinity_kcal_per_mol": 33.2}
{"radical": "[CH2]S(=O)C(C=C)CN", "anion": "C=CC(CN)S([CH2-])=O", "electron_affinity_kcal_per_mol": 45.2}
{"radical": "C=C[C](COC)S(C)=O", "anion": "C=C[C-](COC)S(C)=O", "electron_affinity_kcal_per_mol": 42.0}
{"radical": "[CH2]S(=O)C(C=C)COC", "anion": "C=CC(COC)S([CH2-])=O", "electron_affinity_kcal_per_mol": 42.8}
{"radical": "C=C[C](Cc1ccccc1)S(C)=O", "anion": "C=C[C-](Cc1ccccc1)S(C)=O", "electron_affinity_kcal_per_mol": 40.0}
{"radical": "[CH2]S(=O)C(C=C)Cc1ccccc1", "anion": "C=CC(Cc1ccccc1)S([CH2-])=O", "electron_affinity_kcal_per_mol": 43.1}
{"radical": "C=C[C](N(C)C)S(C)=O", "anion": "C=C[C-](N(C)C)S(C)=O", "electron_affinity_kcal_per_mol": 35.8}
{"radical": "C=C[C](N)S(C)=O", "anion": "C=C[C-](N)S(C)=O", "electron_affinity_kcal_per_mol": 28.9}
{"radical": "[CH2]S(=O)C(N)C=C", "anion": "C=CC(N)S([CH2-])=O", "electron_affinity_kcal_per_mol": 44.8}